# Electron affinities of radicals, calculated (isolated molecules, 298.15 K, machine-learned potential, ±2 kJ/mol)

radical,anion,electron affinity (kJ/mol)
C=CCOC(=O)[CH]C(C)=O,C=CCOC(=O)[CH-]C(C)=O,274
[CH2]C(=O)CC(=O)OCC=C,C=CCOC(=O)CC([CH2-])=O,209
C=C[CH]C(=O)OCC=C,C=C[CH-]C(=O)OCC=C,180
C=CCOC(=O)CO[O],C=CCOC(=O)CO[O-],168
C=CCOC(=O)[CH]OS(C)(=O)=O,C=CCOC(=O)[CH-]OS(C)(=O)=O,245
[CH2]S(=O)(=O)OCC(=O)OCC=C,C=CCOC(=O)COS([CH2-])(=O)=O,240
C=CCOC(=O)[CH]P(C)C,C=CCOC(=O)[CH-]P(C)C,202
C=CCOC(=O)[CH]S,C=CCOC(=O)[CH-]S,169
C=CCOC(=O)C[S],C=CCOC(=O)C[S-],234
C=CCOC(=O)[CH]S(C)(=O)=O,C=CCOC(=O)[CH-]S(C)(=O)=O,307
[CH2]S(=O)(=O)CC(=O)OCC=C,C=CCOC(=O)CS([CH2-])(=O)=O,232
C=CCOC(=O)[CH]SC,C=CCOC(=O)[CH-]SC,177